# Bonds broken and formed, calculated (gas phase, 298.15 K, bond dissociation enthalpies in kJ/mol, machine-learned potential, ±2 kJ/mol)

NC(N)C(=O)OC[N+](=O)[O-] + hydrogen bromide, Br → NC(Br)C(=O)OC[N+](=O)[O-] + ammonia, N
Broken: C-N in NC(N)C(=O)OC[N+](=O)[O-] 286, Br-H in hydrogen bromide, Br 365
Formed: C-Br in NC(Br)C(=O)OC[N+](=O)[O-] 213, N-H in ammonia, N 449
ΔH = 651 - 662 = -11 kJ/mol